**Reaction enthalpies from bond strengths (calculated, isolated molecules, 298.15 K, bond dissociation enthalpies in kJ/mol, from a machine-learned potential, ±2 kJ/mol)**

CC(=O)NCC(CCC=O)[N+](=O)[O-] + [H][H] -> O=CCCC[N+](=O)[O-] + CNC(C)=O: ΔH -14.5 kJ/mol
  broken: C-C in CC(=O)NCC(CCC=O)[N+](=O)[O-] 345.5, H-H in [H][H] 435.4
  formed: C-H in O=CCCC[N+](=O)[O-] 403.5, C-H in CNC(C)=O 391.9

COC(=O)c1cccc(NCCl)c1 + F -> CF + O=C(O)c1cccc(NCCl)c1: ΔH 17.2 kJ/mol
  broken: C-O in COC(=O)c1cccc(NCCl)c1 366.9, F-H in F 570.3
  formed: C-F in CF 461.5, O-H in O=C(O)c1cccc(NCCl)c1 458.5

COc1c(CO)cccc1C(F)F + CCl -> C + COc1c(C(F)F)ccc(Cl)c1CO: ΔH -24.2 kJ/mol
  broken: H-C in COc1c(CO)cccc1C(F)F 470.0, C-Cl in CCl 349.7
  formed: H-C in C 438.0, C-Cl in COc1c(C(F)F)ccc(Cl)c1CO 405.9

CC(C)(C)CNC(=O)Cc1ccccc1 + BrBr -> Brc1ccccc1 + CC(C)(C)CNC(=O)CBr: ΔH -9.2 kJ/mol
  broken: C-C in CC(C)(C)CNC(=O)Cc1ccccc1 421.7, Br-Br in BrBr 192.5
  formed: C-Br in Brc1ccccc1 343.3, C-Br in CC(C)(C)CNC(=O)CBr 280.1

O=CCCOC(F)(F)F + S -> O=CS + CCOC(F)(F)F: ΔH -9.8 kJ/mol
  broken: C-C in O=CCCOC(F)(F)F 350.9, S-H in S 380.5
  formed: C-S in O=CS 309.2, C-H in CCOC(F)(F)F 432.0

CN(C)C1CCCC(CN)N1 + Br -> NBr + CC1CCCC(N(C)C)N1: ΔH 83.7 kJ/mol
  broken: N-C in CN(C)C1CCCC(CN)N1 367.8, Br-H in Br 364.7
  formed: N-Br in NBr 217.8, C-H in CC1CCCC(N(C)C)N1 431.0